Electron affinities of radicals, computed (isolated molecules, 298.15 K, ±2 kJ/mol)

radical: anion | electron affinity (kJ/mol)
COc1ccc2c(c1)[N]C=C2F: COc1ccc2c(F)c[n-]c2c1 | 226
COc1ccc2c(c1)[N]C=C2Cl: COc1ccc2c(Cl)c[n-]c2c1 | 242